A relaxed molecule: calculated positions (Å); atoms in the order of the SMILES, hydrogens last

## CC(=O)C[C@@H]1C=C[C@H](O)C=C1

atom	x (Å)	y (Å)	z (Å)
C1	-2.216	-0.590	-2.271
C2	-1.157	-0.391	-1.215
O3	-0.464	-1.311	-0.842
C4	-1.039	1.020	-0.676
C5	0.025	1.262	0.404
C6	1.410	1.023	-0.116
C7	2.239	0.115	0.396
C8	1.845	-0.824	1.496
O9	1.726	-2.153	0.983
C10	0.565	-0.419	2.165
C11	-0.265	0.489	1.655
H12	-2.032	0.074	-3.115
H13	-3.195	-0.332	-1.866
H14	-2.216	-1.623	-2.604
H15	-0.855	1.676	-1.534
H16	-2.026	1.304	-0.300
H17	-0.056	2.328	0.647
H18	1.729	1.636	-0.952
H19	3.225	-0.026	-0.027
H20	2.644	-0.886	2.235
H21	1.020	-2.111	0.326
H22	0.299	-0.959	3.065
H23	-1.207	0.700	2.148